Relaxed molecules, calculated positions (Å). Atoms in the order of the SMILES, hydrogens last

atom x y z
N1 0.416 1.368 -0.830
C2 0.363 -0.084 -0.626
C3 -1.026 -0.491 -0.145
C4 -2.122 -0.172 -1.153
O5 -2.354 1.213 -1.297
C6 1.461 -0.632 0.296
C7 1.361 -0.137 1.712
O8 0.980 0.956 2.054
O9 1.776 -1.060 2.601
H10 1.257 1.624 -1.330
H11 0.457 1.824 0.075
H12 0.521 -0.545 -1.605
H13 -1.028 -1.568 0.047
H14 -1.253 0.013 0.799
H15 -3.062 -0.615 -0.825
H16 -1.865 -0.625 -2.118
H17 -1.477 1.618 -1.357
H18 2.441 -0.322 -0.074
H19 1.451 -1.720 0.303
H20 1.708 -0.647 3.472

Bonds of each atom but hydrogen, with their lengths:
N1: C2 1.467, H10 1.011, H11 1.014
C2: N1 1.467, C3 1.525, C6 1.535, H12 1.094
C3: C2 1.525, C4 1.523, H13 1.094, H14 1.094
C4: C3 1.523, O5 1.412, H15 1.090, H16 1.097
O5: C4 1.412, H17 0.968
C6: C2 1.535, C7 1.503, H18 1.092, H19 1.088
C7: C6 1.503, O8 1.207, O9 1.347
O8: C7 1.207
O9: C7 1.347, H20 0.966

Double bond: C7=O8

SMILES: N[C@H](CCO)CC(=O)O

atom x y z
C1 3.135 -1.106 0.330
P2 1.964 -0.016 1.238
C3 2.828 1.582 0.949
C4 0.623 0.124 -0.030
C5 -0.374 1.218 0.356
C6 -1.523 1.325 -0.644
C7 -2.229 -0.011 -0.855
C8 -3.049 -0.390 0.359
O9 -3.292 0.320 1.300
O10 -3.539 -1.648 0.270
C11 -1.224 -1.103 -1.233
C12 -0.106 -1.209 -0.200
H13 4.089 -1.113 0.857
H14 3.300 -0.764 -0.694
H15 2.764 -2.130 0.310
H16 2.260 2.405 1.378
H17 3.796 1.554 1.448
H18 2.986 1.771 -0.116
H19 1.091 0.390 -0.989
H20 -0.779 1.002 1.348
H21 0.129 2.185 0.423
H22 -1.131 1.651 -1.611
H23 -2.238 2.074 -0.309
H24 -2.958 0.084 -1.666
H25 -4.067 -1.782 1.067
H26 -1.731 -2.060 -1.350
H27 -0.793 -0.840 -2.201
H28 -0.521 -1.516 0.766
H29 0.591 -1.993 -0.504

Bonds of each atom but hydrogen, with their lengths:
C1: P2 1.840, H13 1.090, H14 1.092, H15 1.089
P2: C1 1.840, C3 1.839, C4 1.851
C3: P2 1.839, H16 1.088, H17 1.089, H18 1.093
C4: P2 1.851, C5 1.530, C12 1.529, H19 1.100
C5: C4 1.530, C6 1.527, H20 1.093, H21 1.092
C6: C5 1.527, C7 1.526, H22 1.093, H23 1.088
C7: C6 1.526, C8 1.513, C11 1.531, H24 1.095
C8: C7 1.513, O9 1.204, O10 1.353
O9: C8 1.204
O10: C8 1.353, H25 0.965
C11: C7 1.531, C12 1.526, H26 1.089, H27 1.092
C12: C4 1.529, C11 1.526, H28 1.095, H29 1.092

Double bond: C8=O9

SMILES: CP(C)[C@@H]1CC[C@H](C(=O)O)CC1